**Calculated bond strengths of CC(=O)c1ccc(C(F)(F)F)cn1 (isolated molecules, 298.15 K, ±0.02 eV)**

| bond | radicals formed | bond dissociation enthalpy (eV) |
| --- | --- | --- |
| C-F | CC(=O)c1ccc([C](F)F)cn1 + [F] | 5.073 |
| C-H | CC(=O)c1[c]cc(C(F)(F)F)cn1 + [H] | 5.017 |
| C-H | CC(=O)c1c[c]c(C(F)(F)F)cn1 + [H] | 4.921 |
| C-C | CC(=O)c1cc[c]cn1 + F[C](F)F | 4.741 |
| C-H | CC(=O)c1ccc(C(F)(F)F)[c]n1 + [H] | 4.706 |
| C-H | [CH2]C(=O)c1ccc(C(F)(F)F)cn1 + [H] | 4.142 |
| C-C | C[C]=O + FC(F)(F)c1cc[c]nc1 | 4.067 |
| C-C | [CH3] + O=[C]c1ccc(C(F)(F)F)cn1 | 3.875 |